# Reaction thermochemistry (calculated, gas phase, 298.15 K, machine-learned potential, ±0.7 kcal/mol)

reaction	type	heat of reaction (kcal/mol)
C=CC1CCC(C2CCC2)C1 + BrBr -> BrCC(Br)C1CCC(C2CCC2)C1	addition of bromine to the C=C bond	-30.7
NC(=O)CC(=O)C=CCC1CC1 + O -> NC(=O)CC(=O)C(O)CCC1CC1	addition of water to the C=C bond	-9.1